Proton affinities of COCOCC(C)C (calculated, gas phase, 298.15 K, ±0.02 eV)

ion formed,atom,proton affinity (eV)
COC[OH+]CC(C)C,O,8.555
C[OH+]COCC(C)C,O,8.445